Deprotonation enthalpies (calculated, gas phase, 298.15 K, machine-learned potential, ±2 kJ/mol)

c1scc2c1CCN2:

{"ion_formed": "c1scc2c1CC[N-]2", "atom": "N", "deprotonation_enthalpy_kj_per_mol": 1539.2}

c1scc2c1COCN2:

{"ion_formed": "c1scc2c1COC[N-]2", "atom": "N", "deprotonation_enthalpy_kj_per_mol": 1513.8}